**Reaction thermochemistry (calculated, gas phase, 298.15 K, ±0.03 eV)**

reaction	ΔH (eV)	ΔG (eV)
c1cnc2sncc2n1 + O[N+](=O)[O-] → O=[N+]([O-])c1nsc2nccnc12 + O	-0.902	-0.854
c1cnc2sncc2n1 + ClCl → Clc1cnc2sncc2n1 + Cl	-1.272	-1.252
C1COC2CNCC2C1 + ClCl → ClC12CCCOC1CNC2 + Cl	-1.454	-1.415
C1COC2CNCC2C1 + ClCl → ClC12CNCC1CCCO2 + Cl	-1.489	-1.457